Acidities of CC#CCC(=O)N(C)CCCl, calculated (gas phase, 298.15 K, from a machine-learned potential, ±0.5 kcal/mol)

| ion formed | atom | deprotonation enthalpy (kcal/mol) |
| --- | --- | --- |
| CC#C[CH-]C(=O)N(C)CCCl | C | 357.1 |